## Calculated tautomeric equilibria (isolated molecules, 298.15 K, ±2 kJ/mol)

tautomer A,tautomer B,ΔH (A to B) (kJ/mol),ΔG (A to B) (kJ/mol),B at equilibrium (%)
COCC(O)=NCF,COCC(=O)NCF,-63.2,-65.9,>99
COC=C(O)NCF,COCC(=O)NCF,-96.8,-98.3,>99
C=C(O)CC(O)CSC,CSCC(O)CC(C)=O,-42.9,-48.4,>99
CSCC(O)C=C(C)O,CSCC(O)CC(C)=O,-41.1,-44.2,>99
C#CCNC(=O)NCOC(=C)O,C#CCNC(=O)NCOC(C)=O,-108.0,-113.4,>99
C#CCN=C(O)NCOC(C)=O,C#CCNC(=O)NCOC(C)=O,-64.5,-67.0,>99
C#CCNC(O)=NCOC(=C)O,C#CCNC(=O)NCOC(C)=O,-176.9,-182.4,>99
C#CCNC(O)=NCOC(C)=O,C#CCNC(=O)NCOC(C)=O,-63.7,-67.0,>99
N=C(O)c1ccncc1C(=O)O,NC(=O)c1ccncc1C(=O)O,-52.9,-52.8,>99
CC(O)=C1CCCCC1C#N,CC(=O)C1CCCCC1C#N,-47.0,-44.5,>99
C=C(O)C1CCCCC1C#N,CC(=O)C1CCCCC1C#N,-46.0,-45.9,>99
N=C(O)C1CC(C(F)(F)F)CO1,NC(=O)C1CC(C(F)(F)F)CO1,-52.5,-53.9,>99
NC(O)=C1CC(C(F)(F)F)CO1,NC(=O)C1CC(C(F)(F)F)CO1,-103.8,-103.6,>99
C=C(O)NCC1CCC1,CC(=O)NCC1CCC1,-102.8,-106.2,>99
CC(O)=NCC1CCC1,CC(=O)NCC1CCC1,-54.6,-57.4,>99
O=C1CC(c2ccccc2)=NC(=O)N1,O=c1cc(-c2ccccc2)[nH]c(=O)[nH]1,-55.2,-53.5,>99
O=c1nc(O)cc(-c2ccccc2)[nH]1,O=c1cc(-c2ccccc2)[nH]c(=O)[nH]1,-45.0,-45.7,>99
O=C1CC(c2ccccc2)=NC(O)=N1,O=c1cc(-c2ccccc2)[nH]c(=O)[nH]1,-118.2,-117.1,>99
O=c1cc(-c2ccccc2)[nH]c(O)n1,O=c1cc(-c2ccccc2)[nH]c(=O)[nH]1,-73.3,-73.1,>99
N=C(O)c1ncccc1C=O,NC(=O)c1ncccc1C=O,-48.7,-50.0,>99
CCC(CC(C)C)=C(O)NCc1ccccc1,CCC(CC(C)C)C(=O)NCc1ccccc1,-113.6,-113.1,>99
CCC(CC(C)C)C(O)=NCc1ccccc1,CCC(CC(C)C)C(=O)NCc1ccccc1,-72.9,-73.7,>99
C=C(O)CC=CC=Nc1ccc(N)cc1,CC(=O)CC=CC=Nc1ccc(N)cc1,-40.9,-48.0,>99
C=C(O)C=CCC=Nc1ccc(N)cc1,CC(=O)CC=CC=Nc1ccc(N)cc1,-54.9,-58.1,>99
CC(=O)C=CC=CNc1ccc(N)cc1,CC(=O)CC=CC=Nc1ccc(N)cc1,3.6,3.4,20
CC(=O)C=CCC=Nc1ccc(N)cc1,CC(=O)CC=CC=Nc1ccc(N)cc1,-12.1,-13.8,>99
Nc1ccc(C2CNN=N2)cc1,Nc1ccc(C2CN=NN2)cc1,-4.2,-3.5,81